Reaction enthalpies from bond strengths, calculated (isolated molecules, 298.15 K, bond dissociation enthalpies in kJ/mol, ±2 kJ/mol)

CC(C)C1(C)CS1 + ClCl → CC(C)Cl + CC1(Cl)CS1: ΔH -87.3 kJ/mol
  broken: C-C in CC(C)C1(C)CS1 375.5, Cl-Cl in ClCl 242.0
  formed: C-Cl in CC(C)Cl 356.8, C-Cl in CC1(Cl)CS1 348.0